Distorted molecules, calculated positions (Å) and forces (eV/Å, ±0.009). Atoms in the order of the SMILES, hydrogens last

O=NOCCCO

Energy above the relaxed shape: 2.058 eV

O1: at (-0.280, 0.001, -3.333); force (-0.002, -0.046, 0.025)
N2: at (0.386, 0.041, -2.369); force (0.050, 0.156, -0.065)
O3: at (0.013, -0.971, -1.455); force (-0.220, -0.062, 0.565)
C4: at (0.821, -0.889, -0.269); force (2.285, 1.139, -1.695)
C5: at (0.158, -0.408, 0.912); force (-6.813, -7.348, 0.747)
C6: at (-0.764, 0.695, 0.880); force (0.572, 1.955, -0.157)
O7: at (0.241, 1.700, 0.878); force (-0.337, 2.037, -0.108)
H8: at (1.350, -1.836, -0.180); force (-0.217, 0.115, 0.311)
H9: at (1.539, -0.082, -0.398); force (0.726, -0.204, -1.030)
H10: at (-0.813, -1.438, 1.003); force (2.085, 2.220, -0.038)
H11: at (0.553, -0.691, 1.830); force (1.407, 0.330, 1.446)
H12: at (-1.379, 0.759, -0.020); force (0.108, -0.252, -0.018)
H13: at (-1.418, 0.803, 1.749); force (0.179, -0.336, 0.022)
H14: at (-0.178, 2.552, 0.751); force (0.178, 0.298, -0.008)

N=C(CO)OCC(N)=O

Energy above the relaxed shape: 0.199 eV

N1: at (-0.320, 0.485, -1.287); force (-0.392, -1.490, 0.211)
C2: at (-0.207, 0.852, -0.090); force (0.219, 0.186, -0.049)
C3: at (0.215, 2.216, 0.364); force (-1.515, 0.953, 0.610)
O4: at (0.588, 3.063, -0.685); force (1.559, -0.074, -0.626)
O5: at (-0.437, 0.046, 0.949); force (0.304, 0.533, 0.388)
C6: at (-1.030, -1.218, 0.721); force (-1.421, 0.570, 0.299)
C7: at (-0.060, -2.314, 0.498); force (1.486, 0.870, -2.236)
N8: at (0.792, -2.141, -0.569); force (-0.503, 0.528, 0.065)
O9: at (-0.014, -3.275, 1.195); force (-0.140, -1.864, 1.525)
H10: at (-0.114, 1.217, -1.915); force (0.229, 1.124, -0.691)
H11: at (0.957, 2.144, 1.122); force (0.844, -0.262, 0.581)
H12: at (-0.647, 2.717, 0.885); force (0.590, -0.591, -0.581)
H13: at (1.555, 2.951, -0.870); force (-1.477, 0.105, 0.301)
H14: at (-1.732, -1.125, -0.113); force (0.109, -0.168, 0.027)
H15: at (-1.572, -1.448, 1.640); force (0.099, 0.009, -0.217)
H16: at (1.411, -2.892, -0.800); force (0.052, -0.153, 0.056)
H17: at (0.630, -1.393, -1.238); force (-0.039, -0.278, 0.336)

CC(=O)NC[C@H](C=O)CCl

Energy above the relaxed shape: 0.309 eV

C1: at (0.997, 2.074, 2.230); force (-0.828, 0.197, 1.659)
C2: at (0.225, 0.939, 1.673); force (-0.702, -1.471, 0.002)
O3: at (0.069, -0.131, 2.289); force (0.272, 1.237, -0.772)
N4: at (-0.327, 1.140, 0.446); force (-0.245, -1.170, 0.686)
C5: at (-0.997, 0.039, -0.223); force (-0.674, -0.043, 1.530)
C6: at (-0.041, -0.958, -0.788); force (1.048, -1.380, 0.448)
C7: at (0.790, -0.409, -1.902); force (0.085, 3.335, -1.647)
O8: at (0.751, 0.806, -2.252); force (0.172, -3.435, 1.046)
C9: at (-0.706, -2.268, -1.228); force (1.188, -0.742, 0.308)
Cl10: at (-1.832, -1.998, -2.553); force (-0.261, -0.045, -0.352)
H11: at (0.842, 3.004, 1.703); force (0.076, 0.172, -0.116)
H12: at (2.029, 1.801, 2.270); force (0.697, -0.033, -0.056)
H13: at (0.644, 2.168, 3.292); force (0.426, 0.142, -0.954)
H14: at (-0.083, 1.932, -0.086); force (0.299, 0.723, -0.507)
H15: at (-1.604, 0.434, -1.008); force (-0.481, 0.291, -0.400)
H16: at (-1.644, -0.469, 0.548); force (0.607, 0.514, -0.871)
H17: at (0.673, -1.278, 0.021); force (-0.469, 0.316, -0.508)
H18: at (1.445, -1.106, -2.485); force (-0.343, 0.287, 0.490)
H19: at (-1.244, -2.734, -0.402); force (-0.072, 0.243, -0.060)
H20: at (0.072, -3.019, -1.544); force (-0.797, 0.863, 0.072)